## Reaction energies, calculated (isolated molecules, 298.15 K, ±0.03 eV)

reaction: type, reaction enthalpy (eV), ΔG (eV)
COC(=O)C(O)N(C)C -> COC(=O)C(=O)N(C)C + [H][H]: loss of hydrogen from the alcohol, 0.315, -0.118
C=CCNC(=O)CO -> C=CCNC(=O)C=O + [H][H]: loss of hydrogen from the alcohol, 0.899, 0.531
Cc1cncc(C)c1 + O[N+](=O)[O-] -> Cc1cncc(C)c1[N+](=O)[O-] + O: nitration of the aromatic ring with nitric acid, -1.177, -1.058
O=Cc1cc(S)on1 + C#N -> N#CC(O)c1cc(S)on1: addition of hydrogen cyanide to the carbonyl group, -0.448, 0.017
CC1CC(Cl)C(=O)O1 + ClCl -> CC1(Cl)CC(Cl)C(=O)O1 + Cl: chlorination of a saturated carbon, -1.360, -1.327
SC=COCCCl + Br -> SCC(Br)OCCCl: addition of hydrogen bromide to the C=C bond, -0.777, -0.314
Nc1cocc1C1CC1 + O[N+](=O)[O-] -> Nc1coc([N+](=O)[O-])c1C1CC1 + O: nitration of the aromatic ring with nitric acid, -1.134, -1.068
[SiH3]c1ccccn1 + ClCl -> [SiH3]c1ccc(Cl)cn1 + Cl: chlorination of the aromatic ring, -1.240, -1.222
C=CCC=CCBr + C=CC=C -> BrCC=CCC1CC=CCC1: Diels-Alder reaction with 1,3-butadiene, -1.754, -1.094
COc1cc(C)ccn1 + O[N+](=O)[O-] -> COc1cc(C)c([N+](=O)[O-])cn1 + O: nitration of the aromatic ring with nitric acid, -1.209, -1.118
CSC(O)C(=O)CO + ClCl -> CSC(O)(Cl)C(=O)CO + Cl: chlorination of a saturated carbon, -1.253, -1.234
NCOC[N+](=O)[O-] + ClCl -> NCOC(Cl)[N+](=O)[O-] + Cl: chlorination of a saturated carbon, -1.149, -1.110